Electron affinities of radicals (calculated, isolated molecules, 298.15 K, ±0.5 kcal/mol)

radical: anion; electron affinity (kcal/mol)
[O]c1nc(Cc2ccccc2)co1: [O-]c1nc(Cc2ccccc2)co1; 58.6
[O]c1nc(F)co1: [O-]c1nc(F)co1; 62.2